Bonds broken and formed, calculated (gas phase, 298.15 K, bond dissociation enthalpies in kJ/mol, machine-learned potential, ±3 kJ/mol):

O=[N+]([O-])c1ccc(CSSCc2cccs2)cc1 + hydrogen chloride (Cl) → O=[N+]([O-])c1ccc(CSSCCl)cc1 + thiophene (c1ccsc1); broken C-C in O=[N+]([O-])c1ccc(CSSCc2cccs2)cc1 438.6, Cl-H in hydrogen chloride (Cl) 431.1; formed C-Cl in O=[N+]([O-])c1ccc(CSSCCl)cc1 324.5, C-H in thiophene (c1ccsc1) 493.2; ΔH 869.7 - 817.7 = 52.0 kJ/mol

COc1cncc(CO)c1 + methane (C) → ethanol (CCO) + 3-methoxypyridine (COc1cccnc1); broken C-C in COc1cncc(CO)c1 416.1, C-H in methane (C) 438.0; formed C-C in ethanol (CCO) 363.9, C-H in 3-methoxypyridine (COc1cccnc1) 471.1; ΔH 854.1 - 835.0 = 19.1 kJ/mol